## Bond lengths and angles (computed, gas phase, atoms numbered as in the SMILES, hydrogens last)

### C=C(C)/C=C/OC[SiH3]

| bond | length (Å) |
| --- | --- |
| C1=C2 | 1.341 |
| C2-C3 | 1.501 |
| C2-C4 | 1.460 |
| C4=C5 | 1.341 |
| C5-O6 | 1.355 |
| O6-C7 | 1.425 |
| C7-Si8 | 1.882 |

| angle | value (degrees) |
| --- | --- |
| C1-C2-C3 | 121.0 |
| C1-C2-C4 | 120.0 |
| C3-C2-C4 | 118.9 |
| C2-C4-C5 | 123.0 |
| C4-C5-O6 | 127.3 |
| C5-O6-C7 | 116.6 |
| O6-C7-Si8 | 107.5 |

### C=C(C)/C=C\OC[SiH3]

| bond | length (Å) |
| --- | --- |
| C1=C2 | 1.343 |
| C2-C3 | 1.502 |
| C2-C4 | 1.460 |
| C4=C5 | 1.340 |
| C5-O6 | 1.360 |
| O6-C7 | 1.427 |
| C7-Si8 | 1.882 |

| angle | value (degrees) |
| --- | --- |
| C1-C2-C3 | 120.9 |
| C1-C2-C4 | 118.9 |
| C3-C2-C4 | 120.2 |
| C2-C4-C5 | 129.1 |
| C4-C5-O6 | 124.4 |
| C5-O6-C7 | 114.3 |
| O6-C7-Si8 | 107.6 |

### O=C(Nc1cccnc1)[C@]1(/C=N\O)CCCOCC1

| bond | length (Å) |
| --- | --- |
| O1=C2 | 1.215 |
| C2-N3 | 1.362 |
| N3-C4 | 1.401 |
| C4:C5 | 1.393 |
| C5:C6 | 1.390 |
| C6:C7 | 1.387 |
| C7:N8 | 1.337 |
| N8:C9 | 1.327 |
| C2-C10 | 1.556 |
| C10-C11 | 1.514 |
| C11=N12 | 1.277 |
| N12-O13 | 1.414 |
| C10-C14 | 1.549 |
| C14-C15 | 1.529 |
| C15-C16 | 1.523 |
| C16-O17 | 1.415 |
| O17-C18 | 1.413 |
| C18-C19 | 1.519 |
| C9:C4 | 1.399 |
| C19-C10 | 1.538 |

| angle | value (degrees) |
| --- | --- |
| O1-C2-N3 | 123.9 |
| O1-C2-C10 | 121.8 |
| N3-C2-C10 | 114.3 |
| C2-N3-C4 | 127.6 |
| N3-C4-C5 | 125.1 |
| N3-C4-C9 | 116.7 |
| C5-C4-C9 | 118.2 |
| C4-C5-C6 | 117.6 |
| C5-C6-C7 | 119.9 |
| C6-C7-N8 | 122.9 |
| C7-N8-C9 | 117.2 |
| N8-C9-C4 | 124.3 |
| C2-C10-C11 | 109.2 |
| C2-C10-C14 | 107.7 |

### C[Si](C)(C)/C=C/CC(F)F

| bond | length (Å) |
| --- | --- |
| C1-Si2 | 1.868 |
| Si2-C3 | 1.869 |
| Si2-C4 | 1.866 |
| Si2-C5 | 1.864 |
| C5=C6 | 1.338 |
| C6-C7 | 1.499 |
| C7-C8 | 1.508 |
| C8-F9 | 1.362 |
| C8-F10 | 1.358 |

| angle | value (degrees) |
| --- | --- |
| C1-Si2-C3 | 109.2 |
| C1-Si2-C4 | 110.3 |
| C1-Si2-C5 | 109.0 |
| C3-Si2-C4 | 109.8 |
| C3-Si2-C5 | 109.2 |
| C4-Si2-C5 | 109.4 |
| Si2-C5-C6 | 124.1 |
| C5-C6-C7 | 124.5 |
| C6-C7-C8 | 112.8 |
| C7-C8-F9 | 110.3 |
| C7-C8-F10 | 110.7 |
| F9-C8-F10 | 106.9 |

### C#CCCOC(=O)OCCc1ccccc1

| bond | length (Å) |
| --- | --- |
| C1#C2 | 1.205 |
| C2-C3 | 1.461 |
| C3-C4 | 1.521 |
| C4-O5 | 1.432 |
| O5-C6 | 1.335 |
| C6=O7 | 1.203 |
| C6-O8 | 1.332 |
| O8-C9 | 1.436 |
| C9-C10 | 1.521 |
| C10-C11 | 1.504 |
| C11:C12 | 1.395 |
| C12:C13 | 1.389 |
| C13:C14 | 1.391 |
| C14:C15 | 1.390 |
| C15:C16 | 1.392 |
| C16:C11 | 1.395 |

| angle | value (degrees) |
| --- | --- |
| C1-C2-C3 | 179.0 |
| C2-C3-C4 | 112.6 |
| C3-C4-O5 | 111.4 |
| C4-O5-C6 | 114.5 |
| O5-C6-O7 | 125.8 |
| O5-C6-O8 | 107.3 |
| O7-C6-O8 | 126.8 |
| C6-O8-C9 | 116.2 |
| O8-C9-C10 | 109.5 |
| C9-C10-C11 | 112.4 |
| C10-C11-C12 | 120.4 |
| C10-C11-C16 | 120.7 |
| C12-C11-C16 | 118.8 |
| C11-C12-C13 | 120.8 |

### C=C(C)CNC(=O)[C@H](N)F

| bond | length (Å) |
| --- | --- |
| C1=C2 | 1.334 |
| C2-C3 | 1.498 |
| C2-C4 | 1.505 |
| C4-N5 | 1.453 |
| N5-C6 | 1.353 |
| C6=O7 | 1.215 |
| C6-C8 | 1.528 |
| C8-N9 | 1.403 |
| C8-F10 | 1.420 |

| angle | value (degrees) |
| --- | --- |
| C1-C2-C3 | 123.1 |
| C1-C2-C4 | 120.4 |
| C3-C2-C4 | 116.4 |
| C2-C4-N5 | 112.6 |
| C4-N5-C6 | 121.7 |
| N5-C6-O7 | 125.1 |
| N5-C6-C8 | 114.4 |
| O7-C6-C8 | 120.4 |
| C6-C8-N9 | 110.5 |
| C6-C8-F10 | 108.3 |
| N9-C8-F10 | 112.4 |